Conformers (calculated, isolated molecules, atoms numbered as in the SMILES, hydrogens last, ±0.1 kcal/mol)

**C=C[C@@H](CCl)OC(=O)CCF**

conformer	shape	ΔE (kcal/mol)
1	C1-C2-C3-C4 123°; C2-C3-C4-Cl5 -175°; C2-C3-O6-C7 90°; C3-O6-C7-O8 0°; O6-C7-C9-C10 -179°	0.00
2	C1-C2-C3-C4 115°; C2-C3-C4-Cl5 61°; C2-C3-O6-C7 160°; C3-O6-C7-O8 0°; O6-C7-C9-C10 150°	0.08
3	C1-C2-C3-C4 128°; C2-C3-C4-Cl5 -176°; C2-C3-O6-C7 87°; C3-O6-C7-O8 2°; O6-C7-C9-C10 -153°	0.24
4	C1-C2-C3-C4 114°; C2-C3-C4-Cl5 61°; C2-C3-O6-C7 160°; C3-O6-C7-O8 -1°; O6-C7-C9-C10 -179°	0.25
5	C1-C2-C3-C4 -120°; C2-C3-C4-Cl5 -66°; C2-C3-O6-C7 154°; C3-O6-C7-O8 1°; O6-C7-C9-C10 176°	0.44

**CC(=O)NC(=O)C(=O)c1ccco1**

conformer	shape	ΔE (kcal/mol)
1	C1-C2-N4-C5 0°; C2-N4-C5-O6 1°; N4-C5-C7-O8 0°; C5-C7-C9-C10 0°	0.00
2	C1-C2-N4-C5 -1°; C2-N4-C5-O6 0°; N4-C5-C7-O8 7°; C5-C7-C9-C10 -176°	3.07
3	C1-C2-N4-C5 -179°; C2-N4-C5-O6 0°; N4-C5-C7-O8 1°; C5-C7-C9-C10 0°; hydrogen bond N4-H···O8 2.09 Å	3.91

**C=C[C@@H](O/C=C/CC(C)=O)C(=C)C**

conformer	shape	ΔE (kcal/mol)
1	C1-C2-C3-O4 -4°; C2-C3-O4-C5 -167°; C3-O4-C5-C6 -1°; C5-C6-C7-C8 -114°; C6-C7-C8-C9 84°	0.00
2	C1-C2-C3-O4 -144°; C2-C3-O4-C5 -165°; C3-O4-C5-C6 0°; C5-C6-C7-C8 115°; C6-C7-C8-C9 -80°	0.29
3	C1-C2-C3-O4 128°; C2-C3-O4-C5 -166°; C3-O4-C5-C6 0°; C5-C6-C7-C8 -113°; C6-C7-C8-C9 83°	0.91
4	C1-C2-C3-O4 126°; C2-C3-O4-C5 -165°; C3-O4-C5-C6 -2°; C5-C6-C7-C8 -125°; C6-C7-C8-C9 174°	0.95
5	C1-C2-C3-O4 3°; C2-C3-O4-C5 -161°; C3-O4-C5-C6 -3°; C5-C6-C7-C8 116°; C6-C7-C8-C9 -75°	1.34

**NC[C@@H](Br)Cc1ccco1**

conformer	shape	ΔE (kcal/mol)
1	H11-N1-C2-C3 -172°; N1-C2-C3-Br4 -66°; C2-C3-C5-C6 63°; C3-C5-C6-C7 -109°	0.00
2	H11-N1-C2-C3 -68°; N1-C2-C3-Br4 66°; C2-C3-C5-C6 66°; C3-C5-C6-C7 -115°	0.61
3	H11-N1-C2-C3 -174°; N1-C2-C3-Br4 -67°; C2-C3-C5-C6 175°; C3-C5-C6-C7 119°	0.72
4	H11-N1-C2-C3 60°; N1-C2-C3-Br4 60°; C2-C3-C5-C6 176°; C3-C5-C6-C7 118°	0.75
5	H11-N1-C2-C3 -67°; N1-C2-C3-Br4 67°; C2-C3-C5-C6 -52°; C3-C5-C6-C7 -93°	1.25

**COC/C=C\C(=O)CNC(C)=O**

conformer	shape	ΔE (kcal/mol)
1	C1-O2-C3-C4 -180°; O2-C3-C4-C5 179°; C4-C5-C6-O7 1°; C5-C6-C8-N9 180°; C6-C8-N9-C10 -178°	0.00
2	C1-O2-C3-C4 179°; O2-C3-C4-C5 -180°; C4-C5-C6-O7 -1°; C5-C6-C8-N9 180°; C6-C8-N9-C10 172°	0.05
3	C1-O2-C3-C4 76°; O2-C3-C4-C5 -169°; C4-C5-C6-O7 -8°; C5-C6-C8-N9 -180°; C6-C8-N9-C10 172°	1.20
4	C1-O2-C3-C4 77°; O2-C3-C4-C5 -171°; C4-C5-C6-O7 -6°; C5-C6-C8-N9 -179°; C6-C8-N9-C10 -175°	1.20
5	C1-O2-C3-C4 -174°; O2-C3-C4-C5 27°; C4-C5-C6-O7 -126°; C5-C6-C8-N9 -165°; C6-C8-N9-C10 133°	3.34

**CP(C)[C@@H]1[C@@H](C(=O)Nc2ccncn2)CCC[C@H]1C(N)=O**

conformer	shape	ΔE (kcal/mol)
1	C1-P2-C4-C5 -142°; C4-C5-C6-O7 40°; C5-C6-N8-C9 -178°; C6-N8-C9-C10 4°; C17-C18-C19-N20 -126°; P2 on C4 equatorial; C6 on C5 equatorial; C19 on C18 equatorial	0.00
2	C1-P2-C4-C5 133°; C4-C5-C6-O7 43°; C5-C6-N8-C9 -178°; C6-N8-C9-C10 3°; C17-C18-C19-N20 -85°; P2 on C4 equatorial; C6 on C5 equatorial; C19 on C18 equatorial	0.34
3	C1-P2-C4-C5 -72°; C4-C5-C6-O7 110°; C5-C6-N8-C9 168°; C6-N8-C9-C10 8°; C17-C18-C19-N20 -25°; P2 on C4 axial; C6 on C5 axial; C19 on C18 axial	0.69
4	C1-P2-C4-C5 -164°; C4-C5-C6-O7 -127°; C5-C6-N8-C9 179°; C6-N8-C9-C10 1°; C17-C18-C19-N20 -52°; hydrogen bond N8-H···O21 2.01 Å	0.85
5	C1-P2-C4-C5 -50°; C4-C5-C6-O7 45°; C5-C6-N8-C9 -178°; C6-N8-C9-C10 2°; C17-C18-C19-N20 75°; P2 on C4 equatorial; C6 on C5 equatorial; C19 on C18 equatorial	1.64